Bonds broken and formed, calculated (gas phase, 298.15 K, bond dissociation enthalpies in kcal/mol, ±0.6 kcal/mol)

COC(=O)c1nc2ccc(C=O)cc2[nH]1 + water (O) → formic acid (O=CO) + COC(=O)c1nc2ccccc2[nH]1
Broken: C-C in COC(=O)c1nc2ccc(C=O)cc2[nH]1 100.0, O-H in water (O) 118.6
Formed: C-O in formic acid (O=CO) 109.2, C-H in COC(=O)c1nc2ccccc2[nH]1 113.1
ΔH = 218.6 - 222.3 = -3.7 kcal/mol